Computed positions (Å), relaxed molecules. Atoms in no particular order

atom,x (Å),y (Å),z (Å)
H1,-0.734,0.978,3.072
C2,0.015,0.463,-3.035
H3,1.274,-1.819,1.636
H4,0.554,1.834,2.211
H5,-2.037,-0.375,0.605
H6,0.678,-1.074,3.115
C7,-0.015,-0.070,1.344
H8,-0.202,0.190,-4.066
H9,-1.082,-1.860,0.682
C10,0.527,0.262,-0.036
H11,1.973,-0.294,2.204
H12,-1.074,1.806,1.545
C13,-1.270,0.900,-2.434
N14,-2.276,1.199,-1.947
C15,0.738,-0.861,-0.992
H16,0.711,-1.638,-2.926
C17,1.049,-0.864,2.112
O18,0.955,1.499,-3.095
H19,-1.697,-1.133,2.166
C20,0.523,-0.771,-2.309
H21,1.157,1.721,-2.172
C22,-0.335,1.220,2.088
C23,-1.284,-0.912,1.181
O24,0.786,1.408,-0.366
H25,1.063,-1.808,-0.581

SMILES: CC(C)(C)C(=O)/C=C\[C@H](O)C#N

---

atom,x (Å),y (Å),z (Å)
H1,-1.743,1.935,-1.998
H2,0.610,-1.331,-3.458
H3,1.318,-3.131,0.565
C4,1.494,-1.688,-1.040
C5,1.079,1.619,0.949
C6,1.749,-2.150,0.370
H7,-1.241,1.234,3.384
N8,1.385,1.635,3.355
O9,-0.750,-0.235,-2.477
H10,-2.709,1.095,1.413
H11,-0.350,-2.589,-0.988
H12,-0.970,-2.163,-3.202
C13,-2.029,1.230,-1.218
H14,0.676,1.623,-1.148
H15,1.292,-1.427,1.047
H16,-3.069,1.383,-0.946
S17,-2.821,-1.426,-1.335
C18,-0.819,1.321,2.391
H19,1.041,1.185,4.187
C20,0.556,1.505,2.239
H21,2.351,1.412,3.186
H22,2.818,-2.169,0.549
N23,0.322,-2.151,-1.595
O24,2.247,-0.953,-1.644
C25,-1.646,1.254,1.278
C26,0.245,1.557,-0.157
C27,-1.131,1.380,-0.010
C28,-0.195,-1.540,-2.766
H29,2.144,1.756,0.810
C30,-1.852,-0.171,-1.737

SMILES: CC(=O)NCOC(=S)Cc1ccc(N)cc1

---

atom,x (Å),y (Å),z (Å)
H1,-1.196,-2.636,-2.711
H2,1.689,2.068,-0.784
C3,0.052,0.972,0.088
H4,-1.649,1.303,-1.066
H5,-1.554,-0.888,-2.691
H6,-1.842,-0.833,1.083
H7,2.554,-1.209,1.025
H8,-2.990,-0.461,-0.208
C9,-1.169,0.640,-0.354
C10,-1.414,-1.800,-0.754
H11,0.813,2.949,0.453
C12,-1.934,-0.605,0.025
C13,1.334,0.904,2.254
H14,2.724,0.179,-0.047
O15,-0.740,-2.656,-0.223
H16,0.193,-0.689,1.404
H17,-2.827,-2.043,-2.326
H18,2.070,1.652,1.963
C19,0.842,0.109,1.045
H20,0.511,1.413,2.757
C21,0.694,2.249,-0.374
C22,2.018,-0.561,0.331
H23,1.673,-1.172,-0.501
C24,-1.758,-1.848,-2.220
H25,0.091,2.731,-1.141
H26,1.809,0.235,2.971

SMILES: CC(=O)C/C=C(/C)C(C)C

---

atom,x (Å),y (Å),z (Å)
N1,-0.473,-1.083,-0.079
H2,0.994,2.762,0.398
H3,-2.033,-2.432,-0.082
O4,-1.837,1.887,-2.704
C5,-1.645,-1.640,-0.723
C6,0.597,0.696,1.137
H7,-1.423,-2.040,-1.710
C8,0.347,-2.050,0.628
C9,-0.238,0.245,-0.009
H10,0.503,-2.913,-0.019
N11,-1.197,0.974,-2.182
C12,1.190,2.073,1.204
H13,1.313,-1.626,0.872
C14,-0.740,1.194,-0.856
H15,-2.405,-0.869,-0.827
H16,0.332,0.251,2.087
H17,1.246,2.520,2.184
H18,2.758,0.566,1.681
H19,-0.770,2.233,-0.587
O20,-0.889,-0.065,-2.772
H21,2.431,0.800,-0.103
H22,-0.142,-2.392,1.545
C23,2.081,0.909,0.913

SMILES: CN(C)/C(=C\[N+](=O)[O-])C1CC1